## Isomers, calculated (gas phase, 298.15 K)

### C8H13BO4 (±0.01 eV)

| isomer | ΔH relative to the lowest isomer listed (eV) |
| --- | --- |
| O=C(/C=C/[C@@H](O)C1CCC1)B(O)O | 0.000 |
| O=C(/C=C\[C@@H](O)C1CCC1)B(O)O | 0.064 |

### C8H11NO2 (±0.009 eV)

| isomer | ΔH relative to the lowest isomer listed (eV) |
| --- | --- |
| N#C[C@@H]1CCC(=O)[C@@H](CO)C1 | 0.000 |
| N#C[C@@H]1CCC(=O)[C@H](CO)C1 | 0.047 |

### C12H14O2 (±0.01 eV)

| isomer | ΔH relative to the lowest isomer listed (eV) |
| --- | --- |
| CC(=O)CC/C(O)=C\c1ccccc1 | 0.096 |
| CC(=O)CC/C(O)=C/c1ccccc1 | 0.000 |

### C14H19N (±0.011 eV)

| isomer | ΔH relative to the lowest isomer listed (eV) |
| --- | --- |
| c1cc([C@@H]2CC[C@@H](C3CCC3)C2)ccn1 | 0.000 |
| c1cc([C@@H]2CC[C@H](C3CCC3)C2)ccn1 | 0.002 |

### C7H14OSSi (±0.009 eV)

| isomer | ΔH relative to the lowest isomer listed (eV) |
| --- | --- |
| C=C[C@@H]([SiH3])S/C=C\CCO | 0.000 |
| C=C[C@@H]([SiH3])S/C=C/CCO | 0.034 |

### C12H14ClNO (±0.011 eV)

| isomer | ΔH relative to the lowest isomer listed (eV) |
| --- | --- |
| C=C[C@@H](CCl)N/C=C\Oc1ccccc1 | 0.000 |
| C=C[C@@H](CCl)N/C=C/Oc1ccccc1 | 0.090 |

### C3H3FO2 (±0.007 eV)

| isomer | ΔH relative to the lowest isomer listed (eV) |
| --- | --- |
| O=C[C@@H]1O[C@@H]1F | 0.000 |
| O=C[C@@H]1O[C@H]1F | 0.012 |

### C6H7NO2 (±0.018 eV)

| isomer | ΔH relative to the lowest isomer listed (eV) |
| --- | --- |
| COC(=O)c1ccc[nH]1 | 0.000 |
| c1nc2c(o1)CCCO2 | 0.956 |
| O=[N+]([O-])C=C=CC1CC1 | 5.433 |